## Calculated vibrations (isolated molecules, harmonic)

### CN(C)COC(=O)c1cccc(C2CC2)c1, C13H17NO2

Harmonic vibrations (cm^-1): 16, 48, 50, 57, 69, 123, 134, 170, 210, 217, 236, 246, 276, 342, 347, 383, 402, 434, 450, 454, 545, 560, 586, 672, 703, 767, 771, 804, 824, 836, 860, 890, 908, 929, 936, 952, 955, 1003, 1016, 1043, 1052, 1076, 1077, 1084, 1101, 1115, 1124, 1127, 1133, 1184, 1192, 1207, 1208, 1238, 1246, 1287, 1332, 1347, 1359, 1362, 1413, 1425, 1445, 1468, 1472, 1476, 1489, 1502, 1510, 1511, 1513, 1529, 1533, 1637, 1655, 1765, 2987, 2990, 3082, 3084, 3084, 3126, 3128, 3144, 3146, 3147, 3171, 3175, 3196, 3200, 3217, 3231, 3244
Zero-point energy: 175.5 kcal/mol
Entropy at 298.15 K (vibrations below 60 cm^-1 counted as 60): 531.1 J/(mol K)
Rotational constants (GHz): 0.707, 0.336, 0.243

### CN(C)COC(=O)c1cccc(C=O)c1, C11H13NO3

Harmonic vibrations (cm^-1): 24, 40, 69, 84, 95, 132, 171, 226, 230, 236, 242, 264, 301, 343, 387, 405, 428, 469, 482, 501, 615, 655, 691, 712, 763, 810, 838, 850, 869, 916, 932, 973, 1016, 1017, 1025, 1058, 1078, 1088, 1107, 1126, 1127, 1177, 1190, 1210, 1262, 1311, 1322, 1349, 1360, 1380, 1408, 1416, 1448, 1468, 1470, 1487, 1500, 1510, 1514, 1522, 1531, 1636, 1652, 1756, 1773, 2932, 2977, 2987, 3084, 3088, 3104, 3128, 3142, 3176, 3194, 3196, 3207, 3215
Zero-point energy: 142.2 kcal/mol
Entropy at 298.15 K (vibrations below 60 cm^-1 counted as 60): 504.6 J/(mol K)
Rotational constants (GHz): 1.087, 0.312, 0.260

### CN(C)COC(=O)c1cccc(CN)c1, C11H16N2O2

Harmonic vibrations (cm^-1): 22, 32, 43, 72, 88, 141, 151, 174, 229, 240, 246, 265, 277, 308, 313, 401, 413, 432, 467, 489, 502, 594, 620, 681, 703, 762, 788, 831, 851, 855, 869, 909, 938, 958, 1000, 1009, 1018, 1058, 1075, 1078, 1098, 1111, 1125, 1126, 1178, 1183, 1191, 1220, 1263, 1290, 1305, 1337, 1348, 1356, 1380, 1415, 1421, 1447, 1469, 1482, 1486, 1500, 1508, 1513, 1514, 1523, 1530, 1634, 1656, 1662, 1768, 2977, 2987, 3002, 3058, 3082, 3085, 3101, 3126, 3141, 3173, 3188, 3192, 3205, 3221, 3502, 3591
Zero-point energy: 165.2 kcal/mol
Entropy at 298.15 K (vibrations below 60 cm^-1 counted as 60): 518.3 J/(mol K)
Rotational constants (GHz): 1.423, 0.263, 0.245

### CN(C)COC(=O)c1cccc(S(C)(=O)=O)c1, C11H15NO4S

Harmonic vibrations (cm^-1): 19, 25, 43, 66, 82, 106, 116, 162, 194, 220, 228, 240, 257, 263, 284, 307, 321, 346, 396, 409, 427, 458, 470, 496, 537, 556, 615, 668, 694, 739, 761, 790, 837, 843, 863, 876, 949, 971, 975, 978, 1015, 1018, 1057, 1078, 1092, 1105, 1112, 1126, 1144, 1182, 1188, 1193, 1261, 1288, 1321, 1339, 1352, 1362, 1380, 1381, 1416, 1449, 1451, 1460, 1462, 1470, 1487, 1501, 1509, 1512, 1514, 1532, 1628, 1645, 1772, 2979, 2993, 3059, 3086, 3088, 3104, 3128, 3142, 3165, 3176, 3176, 3197, 3210, 3217, 3223
Zero-point energy: 160.6 kcal/mol
Entropy at 298.15 K (vibrations below 60 cm^-1 counted as 60): 557.7 J/(mol K)
Rotational constants (GHz): 0.731, 0.226, 0.189

### CN(C)c1cccc(C(=O)OCC(=O)O)c1, C11H13NO4

Harmonic vibrations (cm^-1): 25, 35, 44, 60, 95, 123, 132, 167, 175, 194, 252, 285, 295, 307, 350, 415, 435, 463, 481, 500, 540, 548, 572, 636, 656, 688, 694, 764, 785, 812, 856, 885, 893, 912, 979, 989, 1011, 1054, 1078, 1086, 1118, 1134, 1146, 1159, 1177, 1194, 1207, 1267, 1297, 1304, 1339, 1341, 1355, 1385, 1439, 1450, 1467, 1478, 1492, 1498, 1505, 1520, 1534, 1541, 1628, 1658, 1782, 1847, 2984, 2991, 3090, 3091, 3094, 3136, 3145, 3150, 3191, 3223, 3233, 3234, 3777
Zero-point energy: 145.6 kcal/mol
Entropy at 298.15 K (vibrations below 60 cm^-1 counted as 60): 526.7 J/(mol K)
Rotational constants (GHz): 1.301, 0.234, 0.212

### CN(C)c1cccc(C(=O)OCC(F)(F)F)c1, C11H12F3NO2

Harmonic vibrations (cm^-1): 18, 38, 57, 60, 62, 124, 135, 138, 169, 201, 214, 235, 262, 289, 321, 363, 409, 418, 439, 473, 530, 540, 546, 570, 585, 650, 684, 694, 764, 781, 812, 856, 893, 913, 923, 981, 985, 991, 1014, 1078, 1087, 1120, 1136, 1150, 1161, 1194, 1204, 1206, 1208, 1268, 1290, 1318, 1330, 1342, 1357, 1387, 1450, 1458, 1478, 1492, 1498, 1500, 1504, 1521, 1534, 1542, 1627, 1658, 1781, 2987, 2993, 3087, 3088, 3089, 3137, 3146, 3147, 3192, 3222, 3230, 3233
Zero-point energy: 139.5 kcal/mol
Entropy at 298.15 K (vibrations below 60 cm^-1 counted as 60): 545.1 J/(mol K)
Rotational constants (GHz): 1.348, 0.175, 0.160